# Conformers, computed (gas phase, atoms numbered as in the SMILES, hydrogens last, ±0.1 kcal/mol)

## CC(C)(C)c1ccc2ccc(C(=O)O)nc2c1

conformer	shape	ΔE (kcal/mol)
1	C1-C2-C5-C6 60°; C10-C11-C12-O13 0°; C11-C12-O14-H31 0°; hydrogen bond O14-H···N15 1.97 Å	0.00
2	C1-C2-C5-C6 -1°; C10-C11-C12-O13 0°; C11-C12-O14-H31 0°; hydrogen bond O14-H···N15 1.98 Å	0.92
3	C1-C2-C5-C6 180°; C10-C11-C12-O13 0°; C11-C12-O14-H31 -180°	4.00

## CC(C)(C)c1ccc2ccc(C3CC3)nc2c1

conformer	shape	ΔE (kcal/mol)
1	C1-C2-C5-C6 180°; C10-C11-C12-C13 -145°	0.00
2	C1-C2-C5-C6 180°; C10-C11-C12-C13 35°	1.52
3	C1-C2-C5-C6 120°; C10-C11-C12-C13 -37°	2.34

## CC(C)(C)c1ccc2ccc(C=O)cc2n1

conformer	shape	ΔE (kcal/mol)
1	C1-C2-C5-C6 60°; C10-C11-C12-O13 0°	0.00
2	C1-C2-C5-C6 0°; C10-C11-C12-O13 0°	0.05
3	C1-C2-C5-C6 -180°; C10-C11-C12-O13 -180°	1.33
4	C1-C2-C5-C6 0°; C10-C11-C12-O13 180°	1.43

## CC(C)(C)c1ccc2ccc(C=O)nc2c1

conformer	shape	ΔE (kcal/mol)
1	C1-C2-C5-C6 180°; C10-C11-C12-O13 0°	0.00
2	C1-C2-C5-C6 0°; C10-C11-C12-O13 0°	0.88
3	C1-C2-C5-C6 -180°; C10-C11-C12-O13 180°	4.96
4	C1-C2-C5-C6 0°; C10-C11-C12-O13 179°	5.91

## CC(C)(C)c1ccc2ccc(CO)nc2c1

conformer	shape	ΔE (kcal/mol)
1	C1-C2-C5-C6 60°; C10-C11-C12-O13 180°; C11-C12-O13-H32 0°; hydrogen bond O13-H···N14 1.98 Å	0.00
2	C1-C2-C5-C6 -3°; C10-C11-C12-O13 180°; C11-C12-O13-H32 0°; hydrogen bond O13-H···N14 1.98 Å	0.80
3	C1-C2-C5-C6 60°; C10-C11-C12-O13 4°; C11-C12-O13-H32 178°	3.18

## CC(C)(C)c1ccc2ccc(S(C)(=O)=O)cc2n1

conformer	shape	ΔE (kcal/mol)
1	C1-C2-C5-C6 61°; C10-C11-S12-C13 -86°	0.00
2	C1-C2-C5-C6 122°; C10-C11-S12-C13 -86°	0.06